Electron affinities of radicals (calculated, isolated molecules, 298.15 K, ±0.02 eV):

{"radical": "O=[N+]([O-])CNS(=O)(=O)[CH]C(F)(F)F", "anion": "O=[N+]([O-])CNS(=O)(=O)[CH-]C(F)(F)F", "electron_affinity_ev": 3.384}
{"radical": "O=[N+]([O-])C[N]S(=O)(=O)CC(F)(F)F", "anion": "O=[N+]([O-])C[N-]S(=O)(=O)CC(F)(F)F", "electron_affinity_ev": 4.363}